Conformers, calculated (gas phase, atoms numbered as in the SMILES, hydrogens last, machine-learned potential, ±0.4 kJ/mol)

CC/C=C/N

| conformer | shape | relative energy (kJ/mol) |
| --- | --- | --- |
| 1 | C1-C2-C3-C4 -120°; C3-C4-N5-H13 -146° | 0.0 |
| 2 | C1-C2-C3-C4 -2°; C3-C4-N5-H13 -146° | 1.8 |

14
CC/C=C/N conformer 1, 0.0 kJ/mol
C 0.6579 1.1445 1.6432
C 1.0700 0.2055 0.5127
C 0.0283 0.1076 -0.5580
C -0.5688 -1.0351 -0.9056
N -1.4794 -1.2006 -1.9556
H 1.4386 1.2227 2.3991
H -0.2524 0.7892 2.1250
H 0.4613 2.1464 1.2605
H 1.2668 -0.7913 0.9124
H 2.0116 0.5591 0.0844
H -0.2471 1.0256 -1.0705
H -0.3045 -1.9582 -0.4034
H -2.1980 -1.8792 -1.7652
H -1.8844 -0.3363 -2.2788

14
CC/C=C/N conformer 2, 1.8 kJ/mol
C 0.8256 -1.2190 -1.1413
C 0.1170 -1.3399 0.1986
C -0.3910 -0.0468 0.7662
C -0.2254 1.1549 0.2088
N -0.6061 2.3755 0.7827
H 1.1481 -2.1977 -1.4919
H 1.7078 -0.5835 -1.0663
H 0.1676 -0.7927 -1.8984
H -0.7208 -2.0357 0.0993
H 0.7952 -1.8033 0.9210
H -0.9187 -0.1082 1.7136
H 0.2992 1.2625 -0.7313
H -0.9209 3.0554 0.1110
H -1.2776 2.2785 1.5280

CC/C=C/N(C)C

| conformer | shape | relative energy (kJ/mol) |
| --- | --- | --- |
| 1 | C1-C2-C3-C4 -122°; C3-C4-N5-C6 -9° | 0.0 |
| 2 | C1-C2-C3-C4 4°; C3-C4-N5-C6 143° | 2.3 |

CC/C=C\OC

| conformer | shape | relative energy (kJ/mol) |
| --- | --- | --- |
| 1 | C1-C2-C3-C4 -115°; C3-C4-O5-C6 169° | 0.0 |
| 2 | C1-C2-C3-C4 -118°; C3-C4-O5-C6 -168° | 0.0 |
| 3 | C1-C2-C3-C4 1°; C3-C4-O5-C6 166° | 9.6 |
| 4 | C1-C2-C3-C4 -103°; C3-C4-O5-C6 3° | 13.0 |

16
CC/C=C\OC conformer 1, 0.0 kJ/mol
C -2.1903 1.1858 -0.3006
C -1.5585 -0.1349 0.1351
C -0.3706 0.0784 1.0193
C 0.8828 -0.2468 0.7053
O 1.2042 -0.8648 -0.4665
C 2.5945 -0.8962 -0.7281
H -3.0713 1.0144 -0.9179
H -2.4935 1.7769 0.5635
H -1.4789 1.7770 -0.8756
H -1.2583 -0.7098 -0.7394
H -2.3036 -0.7295 0.6685
H -0.5220 0.5464 1.9833
H 1.7127 -0.0580 1.3770
H 2.7291 -1.4609 -1.6448
H 3.1334 -1.3903 0.0826
H 2.9904 0.1122 -0.8616

16
CC/C=C\OC conformer 2, 0.0 kJ/mol
C 0.4636 -2.5287 -0.2647
C 0.6821 -1.1144 -0.7970
C 0.9711 -0.1390 0.3000
C 0.2141 0.9140 0.6065
O -0.9373 1.2048 -0.0624
C -1.4542 2.4898 0.2278
H 1.3371 -2.8755 0.2879
H 0.2800 -3.2301 -1.0776
H -0.3903 -2.5568 0.4108
H -0.1955 -0.7835 -1.3500
H 1.5188 -1.1227 -1.4999
H 1.8459 -0.3004 0.9168
H 0.4650 1.5862 1.4195
H -2.3916 2.5806 -0.3112
H -1.6405 2.6042 1.2976
H -0.7684 3.2714 -0.1041

16
CC/C=C\OC conformer 3, 9.6 kJ/mol
C 1.3749 -0.5267 1.3155
C 0.8480 -1.6290 0.4064
C -0.2469 -1.2599 -0.5510
C -0.8529 -0.0898 -0.7590
O -0.5954 1.0569 -0.0686
C -1.1416 2.2118 -0.6769
H 0.5863 -0.1250 1.9473
H 1.7847 0.2992 0.7394
H 2.1617 -0.9232 1.9564
H 1.6765 -2.0398 -0.1775
H 0.4910 -2.4610 1.0199
H -0.6165 -2.0626 -1.1770
H -1.6338 -0.0061 -1.5081
H -0.9452 3.0429 -0.0073
H -0.6711 2.4050 -1.6428
H -2.2196 2.1075 -0.8167

16
CC/C=C\OC conformer 4, 13.0 kJ/mol
C -1.8213 -0.4304 0.7889
C -0.6311 -1.0030 0.0200
C 0.6717 -0.7226 0.7150
C 1.6598 0.1588 0.5117
O 1.8584 1.1213 -0.4225
C 0.8522 1.3476 -1.3886
H -1.7606 0.6566 0.8387
H -1.8353 -0.8050 1.8121
H -2.7645 -0.7014 0.3152
H -0.7469 -2.0864 -0.0491
H -0.6436 -0.6340 -1.0004
H 0.8468 -1.3290 1.5965
H 2.4987 0.1601 1.1933
H 1.1589 2.2303 -1.9405
H 0.7699 0.5049 -2.0747
H -0.1130 1.5321 -0.9155

CC/C=C/ON=O

| conformer | shape | relative energy (kJ/mol) |
| --- | --- | --- |
| 1 | C1-C2-C3-C4 -118°; C3-C4-O5-N6 180°; C4-O5-N6-O7 180° | 0.0 |
| 2 | C1-C2-C3-C4 0°; C3-C4-O5-N6 180°; C4-O5-N6-O7 -180° | 1.0 |
| 3 | C1-C2-C3-C4 -114°; C3-C4-O5-N6 -48°; C4-O5-N6-O7 175° | 6.2 |

14
CC/C=C/ON=O conformer 1, 0.0 kJ/mol
C -0.3465 -1.5368 1.6265
C -0.9767 -0.7750 0.4637
C 0.0456 -0.2949 -0.5173
C 0.2450 0.9910 -0.7777
O 1.2133 1.3854 -1.6784
N 1.2189 2.8242 -1.7835
O 2.0350 3.1766 -2.5377
H 0.3355 -0.8954 2.1827
H 0.2211 -2.3943 1.2661
H -1.1093 -1.9029 2.3119
H -1.5463 0.0757 0.8408
H -1.6880 -1.4272 -0.0477
H 0.6613 -1.0308 -1.0211
H -0.3088 1.8044 -0.3284

14
CC/C=C/ON=O conformer 2, 1.0 kJ/mol
C -0.0730 -1.2229 1.4681
C 0.0899 -1.5392 -0.0102
C 0.1114 -0.3453 -0.9153
C -0.0036 0.9105 -0.5011
O 0.0325 1.9457 -1.4159
N -0.1199 3.2027 -0.7315
O -0.0951 4.0879 -1.4907
H 0.7433 -0.5986 1.8304
H -0.0768 -2.1396 2.0541
H -1.0097 -0.7002 1.6602
H 1.0131 -2.1037 -0.1623
H -0.7156 -2.2037 -0.3322
H 0.2316 -0.5207 -1.9775
H -0.1282 1.2271 0.5239

14
CC/C=C/ON=O conformer 3, 6.2 kJ/mol
C 0.6309 1.9541 -0.2286
C 0.7850 0.7804 0.7360
C 0.3023 -0.5027 0.1383
C -0.7517 -1.1653 0.6054
O -1.2458 -2.3278 0.0469
N -1.3801 -2.1921 -1.4063
O -1.6975 -3.2066 -1.8764
H 1.1645 1.7630 -1.1591
H 1.0275 2.8710 0.2048
H -0.4178 2.1144 -0.4732
H 0.2359 0.9808 1.6572
H 1.8369 0.6756 1.0093
H 0.8234 -0.8875 -0.7308
H -1.3136 -0.8572 1.4764

CC/C=C/OP(=O)(OC)OC

| conformer | shape | relative energy (kJ/mol) |
| --- | --- | --- |
| 1 | C1-C2-C3-C4 -118°; C3-C4-O5-P6 164°; C4-O5-P6-O7 30°; O5-P6-O8-C9 -81°; O5-P6-O10-C11 174° | 0.0 |
| 2 | C1-C2-C3-C4 -120°; C3-C4-O5-P6 -166°; C4-O5-P6-O7 -30°; O5-P6-O8-C9 52°; O5-P6-O10-C11 72° | 1.4 |
| 3 | C1-C2-C3-C4 116°; C3-C4-O5-P6 -168°; C4-O5-P6-O7 -30°; O5-P6-O8-C9 71°; O5-P6-O10-C11 53° | 1.5 |
| 4 | C1-C2-C3-C4 -2°; C3-C4-O5-P6 -168°; C4-O5-P6-O7 -29°; O5-P6-O8-C9 52°; O5-P6-O10-C11 73° | 2.7 |
| 5 | C1-C2-C3-C4 118°; C3-C4-O5-P6 179°; C4-O5-P6-O7 -180°; O5-P6-O8-C9 -78°; O5-P6-O10-C11 77° | 5.3 |

CC/C=C\OP(=O)(OC)OC

| conformer | shape | relative energy (kJ/mol) |
| --- | --- | --- |
| 1 | C1-C2-C3-C4 -114°; C3-C4-O5-P6 156°; C4-O5-P6-O7 34°; O5-P6-O8-C9 -82°; O5-P6-O10-C11 171° | 0.0 |
| 2 | C1-C2-C3-C4 114°; C3-C4-O5-P6 163°; C4-O5-P6-O7 33°; O5-P6-O8-C9 -82°; O5-P6-O10-C11 174° | 0.1 |
| 3 | C1-C2-C3-C4 -118°; C3-C4-O5-P6 160°; C4-O5-P6-O7 33°; O5-P6-O8-C9 -73°; O5-P6-O10-C11 -51° | 1.5 |
| 4 | C1-C2-C3-C4 -115°; C3-C4-O5-P6 -171°; C4-O5-P6-O7 177°; O5-P6-O8-C9 -175°; O5-P6-O10-C11 84° | 3.6 |
| 5 | C1-C2-C3-C4 -116°; C3-C4-O5-P6 156°; C4-O5-P6-O7 41°; O5-P6-O8-C9 51°; O5-P6-O10-C11 168° | 4.7 |